**Calculated proton affinities of NNC1CC1C(F)(F)F (isolated molecules, 298.15 K, ±0.02 eV)**

ion formed	atom	proton affinity (eV)
N[NH2+]C1CC1C(F)(F)F	N	9.104
[NH3+]NC1CC1C(F)(F)F	N	9.061